**Geometry (computed, isolated molecules, Å, at the energy minimum)**

38
C14H21NO2
H 1.430 1.891 3.053
C -0.390 1.784 1.894
H -2.048 3.046 2.479
C 2.735 -0.243 -0.709
C -0.958 3.056 2.521
H -0.486 0.784 -0.044
H -0.661 3.139 3.567
C 1.148 1.863 2.001
O -1.890 -2.449 -3.117
H -0.622 0.602 3.699
C -0.827 1.705 0.432
H -0.410 -0.685 -4.142
H -0.871 -3.191 -0.700
N 2.343 0.888 0.122
H -3.478 -3.673 -3.094
C -0.333 -2.431 -1.245
H -2.043 -4.346 -2.291
C -2.638 -3.445 -2.447
H -1.915 1.730 0.366
C 1.851 0.680 1.378
H 1.643 0.283 -3.150
C 1.546 -0.901 -1.358
H -3.006 -3.083 -1.486
C 0.823 -1.883 -0.691
H 1.156 -2.212 0.284
C 1.092 -0.477 -2.609
O 1.966 -0.393 1.950
H -0.607 3.946 1.996
H 3.259 -0.943 -0.063
H -2.015 0.563 2.611
H -0.442 2.552 -0.141
C -0.054 -1.010 -3.174
C -0.775 -1.989 -2.489
H 1.486 2.791 1.533
H 2.037 1.721 -0.350
H 3.432 0.119 -1.464
C -0.925 0.571 2.652
H -0.553 -0.360 2.227

Structure: COc1ccc(CNC(=O)CC(C)(C)C)cc1